Distorted molecules: calculated positions (Å) and forces (eV/Å, ±0.009); atoms in the order of the SMILES, hydrogens last

**C[S@](=O)C[C@H](F)CC#N**

Energy above the relaxed shape: 1.24 eV

Positions:
C1 -1.23 -2.24 0.64
S2 -0.19 -2.01 -0.77
O3 1.17 -2.36 -0.40
C4 -0.16 -0.18 -0.82
C5 0.62 0.47 0.33
F6 -0.28 0.56 1.41
C7 1.09 1.84 0.04
C8 0.03 2.79 -0.52
N9 -0.76 3.38 -0.91
H10 -2.24 -1.75 0.46
H11 -1.33 -3.27 0.76
H12 -0.78 -1.75 1.59
H13 -1.16 0.26 -0.84
H14 0.35 0.09 -1.79
H15 1.40 -0.17 0.58
H16 1.46 2.37 1.01
H17 1.87 1.84 -0.64

Forces:
C1 -0.56 3.15 1.87
S2 -1.29 1.29 -0.90
O3 1.80 -0.75 0.58
C4 0.11 1.01 -1.12
C5 -2.91 -0.03 -0.37
F6 0.45 -0.15 -0.08
C7 -1.08 3.40 1.98
C8 11.78 -9.89 6.09
N9 -10.97 8.47 -5.50
H10 1.28 -0.72 0.07
H11 -0.23 -1.60 0.26
H12 -0.70 -0.97 -1.81
H13 0.25 -0.34 -0.06
H14 -0.53 -0.55 1.03
H15 1.68 -1.05 0.80
H16 -0.56 -1.17 -1.70
H17 1.49 -0.10 -1.14

**C=NC(=O)C[C@H]1CO1**

Energy above the relaxed shape: 6.04 eV

Positions:
C1 1.17 1.77 1.34
N2 -0.27 1.63 0.94
C3 -0.60 1.08 -0.16
O4 -0.31 1.66 -1.43
C5 -1.30 -0.15 0.21
C6 -0.46 -1.27 -0.08
C7 0.33 -1.47 -1.11
O8 0.95 -1.32 0.01
H9 1.54 2.22 2.28
H10 1.89 1.27 0.80
H11 -2.13 -0.08 -0.53
H12 -1.67 -0.10 1.17
H13 -0.95 -2.38 0.29
H14 0.73 -0.58 -1.87
H15 0.85 -2.53 -1.73

Forces:
C1 -7.10 0.45 -0.11
N2 9.14 4.24 6.18
C3 1.55 2.56 -8.55
O4 -1.80 -3.52 6.71
C5 -1.56 0.94 -4.15
C6 -5.33 -6.11 5.04
C7 7.26 -1.37 -14.10
O8 2.20 1.39 5.98
H9 -1.33 -0.13 -0.69
H10 1.17 -1.18 -1.66
H11 0.12 -0.96 0.65
H12 -0.69 0.03 2.09
H13 1.16 3.24 -0.60
H14 -2.04 -2.01 1.52
H15 -2.75 2.43 1.68